Calculated conformers of CSC/C=C/c1cccc(N(C)C)c1 (isolated molecules, atoms numbered as in the SMILES, hydrogens last, ±0.4 kJ/mol):

| conformer | shape | relative energy (kJ/mol) |
| --- | --- | --- |
| 1 | C1-S2-C3-C4 -67°; S2-C3-C4-C5 111°; C4-C5-C6-C7 -165°; C9-C10-N11-C12 165° | 0.0 |
| 2 | C1-S2-C3-C4 -66°; S2-C3-C4-C5 111°; C4-C5-C6-C7 4°; C9-C10-N11-C12 162° | 0.2 |
| 3 | C1-S2-C3-C4 66°; S2-C3-C4-C5 -111°; C4-C5-C6-C7 -12°; C9-C10-N11-C12 -162° | 0.2 |
| 4 | C1-S2-C3-C4 66°; S2-C3-C4-C5 -112°; C4-C5-C6-C7 -168°; C9-C10-N11-C12 -17° | 0.3 |